**Calculated bond strengths of COc1cc(-c2ccccc2)ccn1 (isolated molecules, 298.15 K, ±2 kJ/mol)**

| bond | radicals formed | bond dissociation enthalpy (kJ/mol) |
| --- | --- | --- |
| C-C | COc1c[c]ccn1 + phenyl radical ([c]1ccccc1) | 493.5 |
| C-H | COc1[c]c(-c2ccccc2)ccn1 + hydrogen atom ([H]) | 479.4 |
| C-H | COc1cc(-c2ccccc2)[c]cn1 + hydrogen atom ([H]) | 478.7 |
| C-H | COc1cc(-c2cc[c]cc2)ccn1 + hydrogen atom ([H]) | 472.7 |
| C-H | COc1cc(-c2c[c]ccc2)ccn1 + hydrogen atom ([H]) | 471.5 |
| C-H | COc1cc(-c2[c]cccc2)ccn1 + hydrogen atom ([H]) | 471.0 |
| C-H | COc1cc(-c2ccccc2)c[c]n1 + hydrogen atom ([H]) | 452.3 |
| C-O | methoxy radical (C[O]) + [c]1cc(-c2ccccc2)ccn1 | 437.6 |
| C-H | [CH2]Oc1cc(-c2ccccc2)ccn1 + hydrogen atom ([H]) | 411.4 |
| C-O | methyl radical ([CH3]) + [O]c1cc(-c2ccccc2)ccn1 | 308.6 |